# Bond strengths of CC=CCCc1ccccc1 (computed, isolated molecules, 298.15 K, ±0.5 kcal/mol)

{"bond": "C-H", "radicals_formed": "CC=CCCc1cc[c]cc1 + hydrogen atom, [H]", "bond_dissociation_enthalpy_kcal_per_mol": 112.8}
{"bond": "C-H", "radicals_formed": "CC=CCCc1[c]cccc1 + hydrogen atom, [H]", "bond_dissociation_enthalpy_kcal_per_mol": 112.5}
{"bond": "C-H", "radicals_formed": "CC=CCCc1c[c]ccc1 + hydrogen atom, [H]", "bond_dissociation_enthalpy_kcal_per_mol": 112.4}
{"bond": "C-H", "radicals_formed": "CC=[C]CCc1ccccc1 + hydrogen atom, [H]", "bond_dissociation_enthalpy_kcal_per_mol": 108.1}
{"bond": "C-H", "radicals_formed": "C[C]=CCCc1ccccc1 + hydrogen atom, [H]", "bond_dissociation_enthalpy_kcal_per_mol": 107.9}
{"bond": "C-C", "radicals_formed": "[CH2]CC=CC + phenyl radical, [c]1ccccc1", "bond_dissociation_enthalpy_kcal_per_mol": 103.0}
{"bond": "C-C", "radicals_formed": "methyl radical, [CH3] + [CH]=CCCc1ccccc1", "bond_dissociation_enthalpy_kcal_per_mol": 101.5}
{"bond": "C-C", "radicals_formed": "[CH]=CC + [CH2]Cc1ccccc1", "bond_dissociation_enthalpy_kcal_per_mol": 101.3}
{"bond": "C-H", "radicals_formed": "CC=CC[CH]c1ccccc1 + hydrogen atom, [H]", "bond_dissociation_enthalpy_kcal_per_mol": 88.2}
{"bond": "C-H", "radicals_formed": "[CH2]C=CCCc1ccccc1 + hydrogen atom, [H]", "bond_dissociation_enthalpy_kcal_per_mol": 87.3}
{"bond": "C-H", "radicals_formed": "CC=C[CH]Cc1ccccc1 + hydrogen atom, [H]", "bond_dissociation_enthalpy_kcal_per_mol": 85.6}
{"bond": "C-C", "radicals_formed": "[CH2]C=CC + benzyl radical, [CH2]c1ccccc1", "bond_dissociation_enthalpy_kcal_per_mol": 62.7}